Proton affinities of CP(C)C=CN=[N+]=[N-], computed (gas phase, 298.15 K, ±0.02 eV)

ion formed	atom	proton affinity (eV)
C[PH+](C)C=CN=[N+]=[N-]	P	9.952